## Conformers of COc1ccc(/C=C\C(=O)OCC(C)C)cc1 (computed, gas phase, atoms numbered as in the SMILES, hydrogens last, ±0.1 kcal/mol)

conformer: shape | energy above the lowest (kcal/mol)
- 1: C1-O2-C3-C4 -179°; C5-C6-C7-C8 -178°; C7-C8-C9-O10 -1°; C8-C9-O11-C12 180°; C9-O11-C12-C13 -84° | 0.00
- 2: C1-O2-C3-C4 -179°; C5-C6-C7-C8 -172°; C7-C8-C9-O10 -4°; C8-C9-O11-C12 -180°; C9-O11-C12-C13 180° | 0.06
- 3: C1-O2-C3-C4 -179°; C5-C6-C7-C8 -1°; C7-C8-C9-O10 0°; C8-C9-O11-C12 180°; C9-O11-C12-C13 -179° | 0.18
- 4: C1-O2-C3-C4 1°; C5-C6-C7-C8 -140°; C7-C8-C9-O10 -135°; C8-C9-O11-C12 -177°; C9-O11-C12-C13 -178° | 0.32
- 5: C1-O2-C3-C4 179°; C5-C6-C7-C8 -52°; C7-C8-C9-O10 176°; C8-C9-O11-C12 -177°; C9-O11-C12-C13 -174° | 0.76